# Bond lengths and angles, calculated (gas phase, atoms numbered as in the SMILES, hydrogens last)

## C=Cc1oc(CN)cc1NC(C)=O

bond: length (Å)
- C1=C2: 1.340
- C2-C3: 1.437
- C3:O4: 1.367
- O4:C5: 1.361
- C5-C6: 1.488
- C6-N7: 1.462
- C5:C8: 1.358
- C8:C9: 1.430
- C9-N10: 1.395
- N10-C11: 1.371
- C11-C12: 1.509
- C11=O13: 1.214
- C9:C3: 1.370
- C1-H14: 1.080
- C1-H15: 1.079
- C2-H16: 1.084
- C6-H17: 1.089
- C6-H18: 1.090
- N7-H19: 1.012
- N7-H20: 1.012
- C8-H21: 1.073
- N10-H22: 1.004
- C12-H23: 1.088
- C12-H24: 1.085
- C12-H25: 1.089

angle: value (degrees)
- C1-C2-C3: 125.2
- C2-C3-O4: 118.8
- C2-C3-C9: 132.2
- O4-C3-C9: 109.0
- C3-O4-C5: 107.5
- O4-C5-C6: 116.3
- O4-C5-C8: 110.7
- C6-C5-C8: 132.9
- C5-C6-N7: 115.3
- C5-C8-C9: 105.7
- C8-C9-N10: 128.2
- C8-C9-C3: 107.1
- N10-C9-C3: 124.7
- C9-N10-C11: 125.8

## CO/C=C/C=C/C1CC1

bond: length (Å)
- C1-O2: 1.415
- O2-C3: 1.351
- C3=C4: 1.342
- C4-C5: 1.451
- C5=C6: 1.340
- C6-C7: 1.480
- C7-C8: 1.510
- C8-C9: 1.504
- C9-C7: 1.499
- C1-H10: 1.084
- C1-H11: 1.091
- C1-H12: 1.092
- C3-H13: 1.082
- C4-H14: 1.081
- C5-H15: 1.085
- C6-H16: 1.086
- C7-H17: 1.083
- C8-H18: 1.080
- C8-H19: 1.079
- C9-H20: 1.079
- C9-H21: 1.079

angle: value (degrees)
- C1-O2-C3: 115.8
- O2-C3-C4: 127.8
- C3-C4-C5: 121.2
- C4-C5-C6: 123.9
- C5-C6-C7: 125.4
- C6-C7-C8: 119.4
- C6-C7-C9: 121.6
- C8-C7-C9: 60.0
- C7-C8-C9: 59.7
- C8-C9-C7: 60.4